## Geometry, computed (gas phase, Å, at the energy minimum)

43
C14H20N6O3
C 1.335 -0.214 1.451
H 2.912 1.022 4.903
C -1.564 0.177 -1.663
H -4.058 0.911 -2.259
N -0.693 -1.645 1.168
C -1.319 -0.961 0.146
H 0.815 2.064 4.027
C -0.241 -1.023 -5.852
H 4.266 -0.413 3.351
C 0.479 -1.391 1.871
C -1.398 -1.637 -5.452
N -0.560 1.305 1.822
C 1.184 1.125 3.614
C 0.857 1.089 2.127
C 0.060 -0.001 -4.903
H -0.578 1.570 -2.772
H 2.741 -1.171 3.790
N -4.032 0.101 -1.659
C 3.182 -0.338 3.246
H 3.202 1.815 3.365
C -0.940 -0.032 -3.966
H 3.385 0.297 1.206
H -4.734 0.152 -0.938
H 0.655 0.308 4.115
O 0.744 -2.116 2.808
H 1.222 -0.082 0.379
H 3.114 -1.428 1.381
C -2.768 -0.133 -1.135
C 2.819 -0.453 1.767
N -1.824 -1.014 -4.299
O -0.597 -0.423 -0.833
H -1.947 -2.459 -5.872
H 0.339 -1.283 -6.720
H -1.291 3.016 1.483
H 0.906 0.664 -4.903
O -0.889 2.637 2.266
H -2.655 -1.232 -3.778
H -1.110 0.720 2.449
N -2.606 -0.857 0.033
C 2.684 0.974 3.838
H -1.281 -2.331 1.617
H 1.390 1.904 1.630
N -1.205 0.785 -2.848

Structure: Nc1nc(NC(=O)[C@@H]2CCCC[C@@H]2NO)oc1Nc1ccc[nH]1

43
C14H20N6O3
H 0.114 -3.793 4.203
H -3.506 -1.470 0.167
N 0.061 0.801 0.159
C 0.788 0.060 -0.618
H 1.951 1.550 -3.680
H 3.360 3.008 -1.203
H -0.224 -1.089 1.571
C -0.441 -2.101 1.231
C 1.759 4.565 -4.695
H -0.185 -2.073 4.005
N 0.088 3.133 0.738
N 0.725 -1.286 -0.854
C -1.875 -3.305 3.511
H -3.627 -2.480 2.538
C 1.705 3.221 -4.967
H 1.146 -1.595 -1.717
H -1.714 0.398 0.658
C 2.017 4.710 -3.304
H 1.512 2.695 -5.884
N 2.384 3.037 -1.455
O 1.737 0.702 -1.303
O -2.542 -0.003 0.969
C 0.086 -2.319 -0.169
N 1.941 2.546 -3.798
C 0.229 -3.115 2.166
H -2.166 -3.246 0.719
H 2.110 5.624 -2.744
O 0.042 -3.402 -0.712
C -1.962 -2.286 1.204
H 0.093 -4.114 1.746
H 1.617 5.356 -5.410
C 2.123 3.447 -2.779
C 1.596 2.058 -0.896
H 1.303 -2.925 2.201
C -0.373 -3.056 3.563
H -0.900 3.054 0.919
N -2.521 -1.275 0.301
C 0.582 2.080 -0.006
H -2.057 -4.315 3.130
C -2.555 -2.282 2.608
H -2.305 -3.261 4.512
H -2.441 -1.283 3.030
H 0.326 4.031 0.347

Structure: Nc1nc(NC(=O)[C@@H]2CCCC[C@H]2NO)oc1Nc1ccc[nH]1

35
C9H20BN3O2
C 0.813 -0.133 1.145
C 0.019 1.014 -0.945
H -0.455 -2.423 -3.309
H 1.329 0.062 2.093
N -1.550 2.017 1.346
C 0.632 1.224 0.435
H -2.966 -1.039 3.353
H -1.980 2.670 1.987
H 1.645 1.623 0.292
H -0.155 1.978 -1.433
H 2.121 -1.607 -1.722
C 1.745 -1.004 0.298
C -0.555 -1.607 -2.590
B -1.262 -0.628 2.544
C 0.916 0.158 -1.836
N 0.057 -1.934 -1.288
C -0.116 2.281 1.246
H -0.495 0.395 -3.496
H -0.777 -1.336 0.634
H 0.106 3.261 0.802
H 1.812 0.724 -2.096
O -2.516 -1.189 2.522
H -1.999 2.145 0.450
O -0.879 0.020 3.704
C 0.183 -0.348 -3.080
H 1.836 -1.988 0.763
H 0.230 -2.924 -1.191
H -1.620 -1.420 -2.453
H -0.954 0.529 -0.831
C 1.296 -1.155 -1.152
N -0.416 -0.837 1.434
H 0.287 2.304 2.262
H 0.905 -0.611 -3.853
H 0.023 0.333 3.678
H 2.741 -0.554 0.291

Structure: NC[C@@H]1C[C@@H]2CCN[C@@H]2C[C@@H]1NB(O)O

35
C9H20BN3O2
H 3.882 -1.031 1.122
H -1.508 3.249 -1.224
C -1.123 2.110 0.433
H -0.632 -2.526 -0.024
H -0.764 -0.286 -0.993
H 3.174 -0.231 -1.681
H 1.829 -0.346 2.149
N -1.063 2.365 -1.014
C 1.845 -0.321 1.058
C -0.270 -1.672 0.553
H 3.747 0.600 0.472
H 1.698 -2.463 -1.343
C -0.414 0.814 0.807
H -2.353 1.154 -1.677
C 1.246 -1.600 0.477
O -4.684 -0.675 -0.481
H 1.663 -2.455 1.030
B -3.416 -0.177 -0.684
H -0.585 0.664 1.880
N -2.409 -0.574 0.233
O -3.197 0.667 -1.735
H -0.687 2.926 1.019
H -2.176 2.034 0.705
H -0.102 2.449 -1.320
C 1.091 0.909 0.562
H -2.684 -1.179 0.988
C -0.978 -0.410 0.071
H -5.293 -0.294 -1.114
C 3.091 -0.989 -0.902
H -0.554 -1.851 1.596
C 3.268 -0.378 0.502
H 3.856 -1.743 -1.097
N 1.730 -1.555 -0.905
H 1.496 1.802 1.049
H 1.276 1.014 -0.511

Structure: NC[C@@H]1C[C@@H]2CCN[C@@H]2C[C@H]1NB(O)O

28
C8H17N3
N 2.060 -0.544 -1.581
H 2.217 1.875 -0.389
H 2.085 -0.490 0.558
H 0.390 0.803 1.406
C 1.550 -0.961 -0.280
H -1.829 1.841 1.340
H -0.454 -0.798 -1.037
H 1.733 -2.034 -0.199
H -0.403 -2.739 0.429
C 0.060 -0.695 -0.074
H -2.566 -1.573 0.330
C 0.158 1.848 -0.460
H 0.090 -1.747 1.803
N -2.059 -0.165 1.844
H -3.006 -0.003 2.155
N 1.475 1.839 -1.075
C 1.683 0.787 -2.048
H -2.284 0.818 -0.030
H 2.456 1.094 -2.753
H -0.566 1.864 -1.279
C -0.501 -1.750 0.883
H 0.038 2.794 0.074
H 3.067 -0.630 -1.582
H -2.309 -2.229 1.954
C -1.672 0.861 0.887
H 0.749 0.715 -2.609
C -1.952 -1.487 1.241
C -0.208 0.706 0.492

Structure: C1C[C@@H]2CNCNC[C@H]2CN1

36
C12H14N4O4S2
H 5.075 -2.192 2.755
C -2.053 2.702 0.578
H -0.495 -1.735 -2.467
H 0.491 -3.677 -1.304
C 0.849 -2.678 -1.106
O 0.593 2.789 -0.832
H -2.082 3.621 -0.009
H 2.590 -4.221 0.733
H -1.513 1.927 3.251
C -2.765 0.753 -0.828
H -3.376 -0.081 1.077
C -1.567 1.509 -0.276
O 4.512 -4.126 2.498
H 2.150 0.988 -0.452
C 1.864 -2.416 -0.188
N 3.339 -1.131 0.998
O -0.988 1.792 2.459
H -2.479 -0.233 -1.200
H -3.222 1.323 -1.638
S -0.462 2.118 -1.524
H -0.425 0.496 -3.023
C 1.788 -0.014 -0.620
H -0.298 3.248 1.379
H -0.969 0.862 0.369
H -4.736 0.385 0.036
N -1.220 3.004 1.729
N 0.163 0.785 -2.255
N 2.619 -3.223 0.625
C 3.474 -2.401 1.300
C -3.728 0.646 0.346
C 0.768 -0.272 -1.519
C 2.328 -1.109 0.060
S -3.761 2.304 1.079
C 4.437 -2.939 2.266
O -1.209 2.780 -2.543
C 0.305 -1.585 -1.753

Structure: O=Cc1nc2cc(NS(=O)(=O)[C@@H]3CCS[C@H]3NO)ccc2[nH]1